## Conformers of O=Cc1ccc(Cc2ccccc2)nn1, computed (isolated molecules, atoms numbered as in the SMILES, hydrogens last, from a machine-learned potential, ±0.1 kcal/mol)

conformer,shape,energy above the lowest (kcal/mol)
1,O1-C2-C3-C4 1°; C5-C6-C7-C8 75°; C6-C7-C8-C9 63°,0.00
2,O1-C2-C3-C4 1°; C5-C6-C7-C8 65°; C6-C7-C8-C9 67°,0.00
3,O1-C2-C3-C4 0°; C5-C6-C7-C8 -97°; C6-C7-C8-C9 37°,1.71
4,O1-C2-C3-C4 179°; C5-C6-C7-C8 63°; C6-C7-C8-C9 66°,5.70